Calculated reaction enthalpies from bond strengths (isolated molecules, 298.15 K, bond dissociation enthalpies in kcal/mol, from a machine-learned potential, ±0.5 kcal/mol):

CN1CCC(C(F)(F)F)CC1 + F -> CF + FC(F)(F)C1CCNCC1
Broken: C-N in CN1CCC(C(F)(F)F)CC1 81.5, F-H in F 136.3
Formed: C-F in CF 110.3, N-H in FC(F)(F)C1CCNCC1 96.1
ΔH = 217.8 - 206.4 = 11.4 kcal/mol

CN1CCC(N(C)C)CC1 + F -> CN1CCC(F)CC1 + CNC
Broken: C-N in CN1CCC(N(C)C)CC1 77.9, F-H in F 136.3
Formed: C-F in CN1CCC(F)CC1 115.4, N-H in CNC 93.8
ΔH = 214.2 - 209.2 = 5.0 kcal/mol

CN1CCC(N)CC1 + F -> CN1CCC(F)CC1 + N
Broken: C-N in CN1CCC(N)CC1 86.7, F-H in F 136.3
Formed: C-F in CN1CCC(F)CC1 115.4, N-H in N 107.2
ΔH = 223.0 - 222.6 = 0.4 kcal/mol